# Calculated acidities of CC(=O)NCC(=O)c1ccc(Cl)cc1 (gas phase, 298.15 K, ±0.03 eV)

| ion formed | atom | deprotonation enthalpy (eV) |
| --- | --- | --- |
| CC(=O)N[CH-]C(=O)c1ccc(Cl)cc1 | C | 14.881 |
| CC(=O)[N-]CC(=O)c1ccc(Cl)cc1 | N | 15.062 |
| [CH2-]C(=O)NCC(=O)c1ccc(Cl)cc1 | C | 15.841 |